## Deprotonation enthalpies (computed, gas phase, 298.15 K, ±0.5 kcal/mol)

### N#CC1CCN(C2CC2)CC1

ion formed	atom	deprotonation enthalpy (kcal/mol)
N#C[C-]1CCN(C2CC2)CC1	C	373.2

### N#CC1CCN(Cl)CC1

ion formed	atom	deprotonation enthalpy (kcal/mol)
N#C[C-]1CCN(Cl)CC1	C	367.0

### N#CC1CCN(S)CC1

ion formed	atom	deprotonation enthalpy (kcal/mol)
N#CC1CCN([S-])CC1	S	345.1
N#C[C-]1CCN(S)CC1	C	368.9

### N#CC1CCNCC1

ion formed	atom	deprotonation enthalpy (kcal/mol)
N#C[C-]1CCNCC1	C	373.0
N#CC1CC[N-]CC1	N	379.3